Reaction enthalpies from bond strengths (calculated, gas phase, 298.15 K, bond dissociation enthalpies in kcal/mol, ±0.5 kcal/mol)

CC(CCO)C[N+](=O)[O-] + Br -> CBr + O=[N+]([O-])CCCCO: ΔH 5.8 kcal/mol
  broken: C-C in CC(CCO)C[N+](=O)[O-] 87.9, Br-H in Br 87.2
  formed: C-Br in CBr 70.2, C-H in O=[N+]([O-])CCCCO 99.1